## Calculated isomers (gas phase, 298.15 K)

### C16H27ClFN3O3 (±1.4 kJ/mol)

| isomer | relative enthalpy (kJ/mol) |
| --- | --- |
| CC(=O)NCO[C@@H]1CCCCC[C@@H]1NC(=O)N1C[C@H](F)CC[C@H]1Cl | 0 |
| CC(=O)NCO[C@@H]1CCCCC[C@@H]1NC(=O)N1C[C@@H](F)CC[C@@H]1Cl | 0 |

### C5H10N2O (±0.8 kJ/mol)

| isomer | relative enthalpy (kJ/mol) |
| --- | --- |
| NCC/C=C/C(N)=O | 2 |
| NCC/C=C\C(N)=O | 0 |

### C11H9NS (±2 kJ/mol)

| isomer | relative enthalpy (kJ/mol) |
| --- | --- |
| CSC1=C[C@@H]1c1ccc(C#N)cc1 | 106 |
| N#Cc1ccc([C@@H]2[C@H]3[C@H](S)[C@@H]23)cc1 | 104 |
| CSC#CCc1ccc(C#N)cc1 | 59 |
| CSCC#Cc1ccc(C#N)cc1 | 47 |
| N#Cc1ccc(C2=C[C@@H](S)C2)cc1 | 7 |
| N#C[C@H]1C=C[C@H](c2cccs2)C=C1 | 0 |

### C10H13BO3 (±1 kJ/mol)

| isomer | relative enthalpy (kJ/mol) |
| --- | --- |
| COc1ccc([C@@H]2C[C@@H]2B(O)O)cc1 | 1 |
| COc1ccc([C@@H]2C[C@H]2B(O)O)cc1 | 0 |

### C6H7NO3 (±0.8 kJ/mol)

| isomer | relative enthalpy (kJ/mol) |
| --- | --- |
| C=C(/C=C\[C@@H]1CO1)[N+](=O)[O-] | 6 |
| C=C(/C=C/[C@@H]1CO1)[N+](=O)[O-] | 0 |

### C8H17NOSi (±0.9 kJ/mol)

| isomer | relative enthalpy (kJ/mol) |
| --- | --- |
| CC/C=N\C(=O)C[Si](C)(C)C | 8 |
| CC/C=N/C(=O)C[Si](C)(C)C | 0 |